A distorted molecule: calculated positions (Å) and forces (eV/Å, ±0.009); atoms in the order of the SMILES, hydrogens last

COC(=O)/C=C/[C@@H]1C[C@@H]1c1ccc(C)cc1

Energy above the relaxed shape: 2.152 eV

atom x y z Fx Fy Fz
C1 -0.805 3.393 2.603 4.331 4.172 -1.857
O2 -0.881 2.095 2.217 -2.984 -1.973 -0.772
C3 -2.244 1.683 2.213 1.538 -0.834 0.011
O4 -3.156 2.366 2.574 0.018 0.874 0.134
C5 -2.457 0.301 1.781 6.805 0.069 -0.774
C6 -1.403 -0.524 1.390 -3.454 1.037 -0.051
C7 -1.635 -1.890 0.875 0.045 0.391 0.921
C8 -0.559 -2.869 1.225 0.723 2.551 -2.493
C9 -0.782 -2.398 -0.252 1.026 0.151 1.656
C10 0.231 -1.490 -0.901 1.958 -2.605 0.550
C11 -0.172 -0.563 -1.790 -3.634 -0.181 1.046
C12 0.615 0.281 -2.429 3.415 2.558 -2.327
C13 2.009 0.172 -2.304 0.778 0.156 -0.575
C14 3.019 1.140 -3.053 -0.974 -3.795 3.503
C15 2.478 -0.866 -1.479 3.120 0.884 -0.198
C16 1.652 -1.695 -0.802 -3.451 0.524 0.065
H17 0.353 3.658 2.503 -2.110 -0.603 0.175
H18 -0.957 3.535 3.639 -1.037 0.363 0.916
H19 -1.236 4.207 1.875 0.003 -1.829 1.604
H20 -3.402 0.037 1.856 -4.247 -1.594 0.075
H21 -0.415 -0.131 1.335 0.577 0.247 0.106
H22 -2.640 -2.291 0.908 -0.054 0.326 0.062
H23 0.343 -2.509 1.656 0.376 0.380 0.447
H24 -0.776 -3.832 1.411 -0.891 -3.004 0.728
H25 -1.301 -3.143 -0.813 0.015 -0.160 -0.726
H26 -1.233 -0.426 -1.846 -0.558 0.074 -0.326
H27 0.264 1.070 -3.100 -0.281 -0.364 0.315
H28 2.879 2.037 -2.584 0.295 2.484 1.217
H29 3.996 0.699 -2.906 0.261 0.395 -0.286
H30 2.727 1.247 -4.009 -0.642 0.107 -3.435
H31 3.605 -1.004 -1.280 -1.773 0.339 -0.666
H32 1.979 -2.461 -0.180 0.810 -1.143 0.953